Calculated conformers (gas phase, atoms numbered as in the SMILES, hydrogens last, from a machine-learned potential, ±0.1 kcal/mol)

**CN(/C=C\[SiH3])CN**

| conformer | shape | energy above the lowest (kcal/mol) |
| --- | --- | --- |
| 1 | C1-N2-C3-C4 9°; C1-N2-C6-N7 69°; N2-C6-N7-H18 57° | 0.00 |
| 2 | C1-N2-C3-C4 -163°; C1-N2-C6-N7 68°; N2-C6-N7-H18 77° | 0.93 |
| 3 | C1-N2-C3-C4 9°; C1-N2-C6-N7 63°; N2-C6-N7-H18 73° | 1.09 |

19
CN(/C=C\[SiH3])CN conformer 1, 0.00 kcal/mol
C 0.713 0.262 -1.128
N -0.484 0.651 -0.418
C -0.562 0.454 0.937
C 0.388 0.072 1.822
Si 2.166 -0.411 1.689
C -1.724 0.554 -1.172
N -2.192 -0.775 -1.510
H 0.854 -0.822 -1.158
H 0.653 0.637 -2.148
H 1.586 0.713 -0.660
H -1.552 0.686 1.318
H 0.027 0.079 2.845
H 2.591 -0.854 3.032
H 3.051 0.707 1.288
H 2.421 -1.517 0.743
H -1.591 1.106 -2.101
H -2.498 1.051 -0.591
H -2.312 -1.337 -0.677
H -1.536 -1.255 -2.110

19
CN(/C=C\[SiH3])CN conformer 2, 0.93 kcal/mol
C 0.311 -1.125 2.135
N -0.209 -0.353 1.021
C -0.877 -1.029 0.035
C -1.204 -0.661 -1.228
Si -0.935 0.855 -2.235
C 0.535 0.841 0.714
N 1.852 0.527 0.178
H 1.297 -1.540 1.920
H 0.390 -0.482 3.010
H -0.379 -1.933 2.365
H -1.208 -2.004 0.376
H -1.794 -1.415 -1.737
H -1.397 0.572 -3.608
H 0.489 1.264 -2.311
H -1.681 2.035 -1.741
H 0.677 1.395 1.642
H -0.080 1.463 0.059
H 1.773 0.241 -0.790
H 2.441 1.349 0.195

19
CN(/C=C\[SiH3])CN conformer 3, 1.09 kcal/mol
C 0.628 0.907 -0.817
N -0.258 -0.235 -0.775
C -0.982 -0.493 0.360
C -1.155 0.257 1.474
Si -0.513 1.889 2.052
C 0.129 -1.364 -1.582
N 1.398 -1.929 -1.140
H 0.073 1.810 -0.571
H 1.014 1.012 -1.829
H 1.474 0.801 -0.136
H -1.509 -1.440 0.295
H -1.849 -0.197 2.173
H 0.961 1.986 2.081
H -1.006 2.073 3.433
H -1.005 3.034 1.252
H -0.704 -2.072 -1.563
H 0.262 -1.029 -2.611
H 1.282 -2.431 -0.270
H 1.760 -2.580 -1.824

**C=C[C@@H](OC(=O)CC)C(C)C**

| conformer | shape | energy above the lowest (kcal/mol) |
| --- | --- | --- |
| 1 | C1-C2-C3-O4 121°; C2-C3-O4-C5 -127°; C3-O4-C5-O6 -2°; O4-C5-C7-C8 178°; C2-C3-C9-C10 61° | 0.00 |
| 2 | C1-C2-C3-O4 2°; C2-C3-O4-C5 -127°; C3-O4-C5-O6 -1°; O4-C5-C7-C8 175°; C2-C3-C9-C10 173° | 0.01 |
| 3 | C1-C2-C3-O4 111°; C2-C3-O4-C5 -88°; C3-O4-C5-O6 -4°; O4-C5-C7-C8 -101°; C2-C3-C9-C10 58° | 0.31 |
| 4 | C1-C2-C3-O4 2°; C2-C3-O4-C5 -128°; C3-O4-C5-O6 1°; O4-C5-C7-C8 71°; C2-C3-C9-C10 174° | 0.59 |
| 5 | C1-C2-C3-O4 -4°; C2-C3-O4-C5 -152°; C3-O4-C5-O6 1°; O4-C5-C7-C8 61°; C2-C3-C9-C10 -60° | 0.81 |

**C=C[C@@H](O/C=C/c1ccc(OC)cc1)[S@@](C)=O**

| conformer | shape | energy above the lowest (kcal/mol) |
| --- | --- | --- |
| 1 | C1-C2-C3-O4 5°; C2-C3-O4-C5 -157°; C3-O4-C5-C6 -7°; C5-C6-C7-C8 -20°; C9-C10-O11-C12 -179° | 0.00 |
| 2 | C1-C2-C3-O4 1°; C2-C3-O4-C5 -88°; C3-O4-C5-C6 -172°; C5-C6-C7-C8 -156°; C9-C10-O11-C12 -180° | 1.04 |
| 3 | C1-C2-C3-O4 9°; C2-C3-O4-C5 66°; C3-O4-C5-C6 178°; C5-C6-C7-C8 -159°; C9-C10-O11-C12 179° | 1.54 |
| 4 | C1-C2-C3-O4 133°; C2-C3-O4-C5 -160°; C3-O4-C5-C6 169°; C5-C6-C7-C8 153°; C9-C10-O11-C12 179° | 1.57 |
| 5 | C1-C2-C3-O4 122°; C2-C3-O4-C5 57°; C3-O4-C5-C6 -166°; C5-C6-C7-C8 20°; C9-C10-O11-C12 -1° | 1.85 |

**C=C[C@@H](O/C=C/c1ccc(OC)cc1)[S@](C)=O**

| conformer | shape | energy above the lowest (kcal/mol) |
| --- | --- | --- |
| 1 | C1-C2-C3-O4 -4°; C2-C3-O4-C5 -167°; C3-O4-C5-C6 -175°; C5-C6-C7-C8 152°; C9-C10-O11-C12 179° | 0.00 |
| 2 | C1-C2-C3-O4 -3°; C2-C3-O4-C5 -167°; C3-O4-C5-C6 -176°; C5-C6-C7-C8 157°; C9-C10-O11-C12 0° | 0.01 |
| 3 | C1-C2-C3-O4 160°; C2-C3-O4-C5 -163°; C3-O4-C5-C6 174°; C5-C6-C7-C8 154°; C9-C10-O11-C12 179° | 0.79 |
| 4 | C1-C2-C3-O4 160°; C2-C3-O4-C5 -164°; C3-O4-C5-C6 175°; C5-C6-C7-C8 157°; C9-C10-O11-C12 -1° | 0.81 |
| 5 | C1-C2-C3-O4 10°; C2-C3-O4-C5 67°; C3-O4-C5-C6 165°; C5-C6-C7-C8 -20°; C9-C10-O11-C12 -1° | 2.13 |